**Geometry and vibrations (computed, gas phase, Å, at the energy minimum)**

COc1c(C(=O)N[C@H]2CCCN2)ccc2c(C(C)(C)CF)occ12, C18H23FN2O3

Frequencies (harmonic, cm-1): 10, 24, 29, 40, 54, 59, 80, 95, 99, 113, 141, 151, 159, 186, 213, 226, 241, 247, 261, 285, 291, 308, 320, 348, 361, 373, 387, 413, 432, 450, 507, 525, 554, 568, 590, 612, 638, 660, 677, 677, 696, 722, 742, 762, 781, 804, 833, 836, 855, 878, 888, 923, 936, 941, 951, 961, 970, 996, 1001, 1009, 1026, 1036, 1054, 1062, 1091, 1114, 1118, 1139, 1143, 1174, 1184, 1188, 1201, 1211, 1222, 1227, 1239, 1249, 1257, 1262, 1284, 1296, 1316, 1319, 1327, 1354, 1369, 1378, 1396, 1403, 1404, 1407, 1431, 1464, 1466, 1480, 1491, 1496, 1498, 1500, 1501, 1506, 1513, 1518, 1519, 1520, 1531, 1545, 1581, 1602, 1683, 1705, 3030, 3039, 3042, 3045, 3046, 3056, 3062, 3070, 3105, 3106, 3116, 3119, 3123, 3125, 3132, 3135, 3140, 3157, 3210, 3232, 3289, 3555, 3602
Zero-point energy: 246.5 kcal/mol
Entropy at 298.15 K (vibrations below 60 cm^-1 counted as 60): 673.2 J/(mol K)
Rotational constants (GHz): 0.705, 0.093, 0.087

47
C18H23FN2O3
C 0.364 -2.860 0.826
O 1.001 -1.725 0.234
C 0.223 -0.592 0.277
C -0.520 -0.147 -0.781
C -0.632 -0.826 -2.115
O -1.494 -0.484 -2.919
N 0.250 -1.803 -2.396
C 0.175 -2.544 -3.642
C 0.557 -1.685 -4.870
C 1.554 -2.553 -5.638
C 2.223 -3.331 -4.510
N 1.141 -3.642 -3.565
C -1.295 1.063 -0.641
C -1.327 1.804 0.496
C -0.550 1.372 1.619
C -0.304 1.846 2.888
C -0.739 3.019 3.713
C -1.655 3.942 2.915
C 0.484 3.800 4.205
C -1.507 2.460 4.910
F -1.918 3.494 5.740
O 0.564 0.997 3.515
C 0.884 -0.012 2.674
C 0.227 0.163 1.490
H 1.084 -3.672 0.787
H 0.091 -2.652 1.860
H -0.529 -3.129 0.259
H 0.914 -2.101 -1.700
H -0.840 -2.930 -3.744
H -0.319 -1.403 -5.446
H 1.034 -0.769 -4.523
H 1.033 -3.244 -6.303
H 2.252 -1.968 -6.234
H 2.961 -2.704 -4.007
H 2.720 -4.246 -4.825
H 0.688 -4.500 -3.848
H -1.872 1.353 -1.507
H -1.924 2.700 0.538
H -1.137 4.343 2.045
H -2.552 3.421 2.582
H -1.960 4.774 3.547
H 1.031 4.211 3.358
H 0.164 4.619 4.847
H 1.156 3.157 4.770
H -0.879 1.794 5.499
H -2.400 1.930 4.577
H 1.580 -0.742 3.040

CC(=O)NC(=N)COC(F)(F)F, C5H7F3N2O2

Frequencies (harmonic, cm-1): 26, 39, 43, 61, 75, 127, 178, 269, 276, 304, 404, 452, 476, 507, 557, 590, 617, 635, 660, 675, 716, 846, 875, 896, 1004, 1015, 1041, 1062, 1107, 1146, 1201, 1241, 1260, 1306, 1327, 1371, 1405, 1460, 1470, 1476, 1496, 1523, 1717, 1772, 3057, 3113, 3132, 3169, 3173, 3524, 3612
Zero-point energy: 85.0 kcal/mol
Entropy at 298.15 K (vibrations below 60 cm^-1 counted as 60): 466.2 J/(mol K)
Rotational constants (GHz): 2.102, 0.452, 0.406

19
C5H7F3N2O2
C 2.707 -1.261 1.682
C 1.670 -0.840 0.673
O 1.616 -1.302 -0.449
N 0.812 0.134 1.122
C -0.222 0.768 0.428
N -0.879 1.646 1.064
C -0.444 0.357 -1.010
O -1.520 1.134 -1.550
C -2.640 0.447 -1.816
F -2.457 -0.483 -2.756
F -3.554 1.299 -2.240
F -3.117 -0.187 -0.738
H 3.550 -0.573 1.626
H 2.321 -1.249 2.699
H 3.054 -2.256 1.427
H 0.909 0.467 2.068
H -1.594 2.044 0.463
H -0.649 -0.707 -1.085
H 0.438 0.562 -1.608

CSCC(=O)/C=C(/O)CCl, C6H9ClO2S

Frequencies (harmonic, cm-1): 16, 30, 78, 89, 147, 162, 174, 183, 280, 283, 336, 396, 498, 529, 547, 602, 692, 735, 765, 796, 848, 865, 899, 928, 968, 983, 1010, 1112, 1188, 1211, 1242, 1259, 1291, 1351, 1364, 1448, 1455, 1459, 1473, 1489, 1653, 1722, 3049, 3069, 3122, 3137, 3141, 3151, 3182, 3204, 3700
Zero-point energy: 90.5 kcal/mol
Entropy at 298.15 K (vibrations below 60 cm^-1 counted as 60): 456.1 J/(mol K)
Rotational constants (GHz): 2.282, 0.392, 0.368

19
C6H9ClO2S
C 1.325 1.086 -2.591
S 2.380 1.029 -1.131
C 1.223 1.694 0.090
C 0.067 0.737 0.272
O -1.007 0.970 -0.272
C 0.329 -0.453 1.067
C -0.619 -1.368 1.354
O -0.284 -2.430 2.095
C -2.043 -1.254 0.861
Cl -3.100 -2.515 1.567
H 0.432 0.483 -2.454
H 1.914 0.683 -3.411
H 1.043 2.112 -2.818
H 0.846 2.661 -0.235
H 1.796 1.805 1.010
H 1.326 -0.621 1.448
H -1.076 -2.964 2.249
H -2.465 -0.290 1.116
H -2.087 -1.365 -0.217

CSCC(=O)/C=C(\O)CCl, C6H9ClO2S

Frequencies (harmonic, cm-1): 25, 55, 77, 85, 134, 164, 169, 197, 263, 289, 389, 425, 494, 548, 620, 694, 737, 786, 817, 825, 882, 932, 945, 957, 963, 984, 1016, 1130, 1190, 1205, 1240, 1270, 1313, 1364, 1409, 1450, 1460, 1473, 1477, 1488, 1650, 1697, 3050, 3072, 3089, 3140, 3144, 3146, 3152, 3186, 3248
Zero-point energy: 90.8 kcal/mol
Entropy at 298.15 K (vibrations below 60 cm^-1 counted as 60): 453.9 J/(mol K)
Rotational constants (GHz): 1.601, 0.466, 0.395

19
C6H9ClO2S
C -1.376 -1.588 -2.401
S -1.724 0.152 -2.096
C -2.003 0.089 -0.308
C -0.714 -0.253 0.386
O -0.499 -1.429 0.713
C 0.251 0.800 0.607
C 1.432 0.514 1.205
O 1.775 -0.707 1.599
C 2.528 1.484 1.520
Cl 2.157 3.164 1.106
H -1.202 -1.682 -3.470
H -2.228 -2.202 -2.120
H -0.493 -1.916 -1.860
H -2.354 1.080 -0.026
H -2.758 -0.659 -0.072
H 0.035 1.809 0.299
H 1.008 -1.291 1.360
H 3.423 1.194 0.976
H 2.742 1.439 2.585

O=C(O)N(Cl)C(F)F, C2H2ClF2NO2

Frequencies (harmonic, cm-1): 30, 90, 113, 215, 236, 390, 488, 506, 555, 586, 691, 750, 767, 1076, 1125, 1168, 1190, 1237, 1388, 1414, 1466, 1806, 3180, 3803
Zero-point energy: 34.7 kcal/mol
Entropy at 298.15 K (vibrations below 60 cm^-1 counted as 60): 373.7 J/(mol K)
Rotational constants (GHz): 2.300, 1.492, 1.074

10
C2H2ClF2NO2
O 1.239 1.217 -0.565
C 0.124 0.790 -0.719
O -0.722 1.180 -1.675
N -0.441 -0.156 0.112
Cl -1.936 -0.866 -0.227
C 0.365 -0.808 1.085
F 0.618 -2.082 0.723
F -0.292 -0.866 2.256
H -0.248 1.850 -2.180
H 1.293 -0.257 1.189

NCCC(=O)Nc1cccc(S)c1, C9H12N2OS

Frequencies (harmonic, cm-1): 28, 64, 75, 101, 134, 160, 180, 197, 260, 290, 307, 334, 375, 421, 444, 467, 520, 582, 634, 682, 696, 721, 785, 818, 854, 885, 896, 908, 916, 939, 955, 981, 993, 1012, 1038, 1101, 1112, 1133, 1157, 1187, 1250, 1284, 1296, 1317, 1323, 1352, 1380, 1428, 1465, 1470, 1514, 1521, 1598, 1640, 1653, 1660, 1748, 2719, 3019, 3036, 3084, 3124, 3177, 3189, 3204, 3245, 3427, 3501, 3587
Zero-point energy: 126.6 kcal/mol
Entropy at 298.15 K (vibrations below 60 cm^-1 counted as 60): 476.9 J/(mol K)
Rotational constants (GHz): 1.439, 0.349, 0.285

25
C9H12N2OS
N 2.109 -1.446 1.960
C 2.571 -0.055 2.061
C 1.407 0.890 2.331
C 0.429 1.113 1.187
O -0.078 2.205 1.003
N 0.182 0.001 0.437
C -0.668 -0.132 -0.668
C -0.767 -1.406 -1.236
C -1.585 -1.612 -2.335
C -2.312 -0.564 -2.884
C -2.210 0.704 -2.316
S -3.153 2.001 -3.048
C -1.394 0.929 -1.208
H 2.872 -2.054 1.692
H 1.784 -1.768 2.863
H 3.042 0.207 1.113
H 3.320 0.083 2.845
H 0.837 0.529 3.192
H 1.782 1.877 2.593
H 0.680 -0.832 0.738
H -0.204 -2.226 -0.810
H -1.657 -2.599 -2.769
H -2.947 -0.726 -3.744
H -2.726 2.974 -2.238
H -1.314 1.906 -0.761